Conformers of CC[C@H]1CS[C@H](Cl)[C@@](F)(NC(=O)CCNC(C)=O)C1, computed (gas phase, atoms numbered as in the SMILES, hydrogens last, ±0.4 kJ/mol)

conformer,shape,relative energy (kJ/mol)
1,C1-C2-C3-C4 59°; C6-C8-N10-C11 -56°; C8-N10-C11-O12 1°; N10-C11-C13-C14 -20°; C11-C13-C14-N15 -60°; hydrogen bond N10-H···O18 1.99 Å,0.0
2,C1-C2-C3-C4 67°; C6-C8-N10-C11 -51°; C8-N10-C11-O12 7°; N10-C11-C13-C14 166°; C11-C13-C14-N15 -61°,2.8
3,C1-C2-C3-C4 -64°; C6-C8-N10-C11 177°; C8-N10-C11-O12 -15°; N10-C11-C13-C14 161°; C11-C13-C14-N15 177°; C2 on C3 equatorial; Cl7 on C6 equatorial; F9 on C8 axial; N10 on C8 equatorial,6.1
4,C1-C2-C3-C4 164°; C6-C8-N10-C11 57°; C8-N10-C11-O12 7°; N10-C11-C13-C14 140°; C11-C13-C14-N15 -59°,6.7
5,C1-C2-C3-C4 58°; C6-C8-N10-C11 -60°; C8-N10-C11-O12 9°; N10-C11-C13-C14 171°; C11-C13-C14-N15 -62°,8.2